Computed bond lengths and angles (isolated molecules, atoms numbered as in the SMILES, hydrogens last)

CSCOC(=O)c1nonc1/C=C/C1CCCC1

bond: length (Å)
C1-S2: 1.803
S2-C3: 1.785
C3-O4: 1.437
O4-C5: 1.336
C5=O6: 1.204
C5-C7: 1.480
C7:N8: 1.306
N8:O9: 1.353
O9:N10: 1.373
N10:C11: 1.309
C11-C12: 1.459
C12=C13: 1.338
C13-C14: 1.487
C14-C15: 1.532
C15-C16: 1.529
C16-C17: 1.546
C17-C18: 1.543
C11:C7: 1.430
C18-C14: 1.536
C1-H19: 1.088
C1-H20: 1.087
C1-H21: 1.087
C3-H22: 1.085
C3-H23: 1.086
C12-H24: 1.081
C13-H25: 1.087
C14-H26: 1.094
C15-H27: 1.089
C15-H28: 1.094
C16-H29: 1.090
C16-H30: 1.088
C17-H31: 1.089
C17-H32: 1.088
C18-H33: 1.092
C18-H34: 1.089

angle: value (degrees)
C1-S2-C3: 98.5
S2-C3-O4: 112.6
C3-O4-C5: 115.1
O4-C5-O6: 125.3
O4-C5-C7: 111.9
O6-C5-C7: 122.9
C5-C7-N8: 122.6
C5-C7-C11: 128.0
N8-C7-C11: 109.4
C7-N8-O9: 105.6
N8-O9-N10: 111.5
O9-N10-C11: 106.1
N10-C11-C12: 123.7
N10-C11-C7: 107.4

CSCOC(=O)n1cc(Br)nn1

bond: length (Å)
C1-S2: 1.803
S2-C3: 1.781
C3-O4: 1.444
O4-C5: 1.321
C5=O6: 1.196
C5-N7: 1.414
N7:C8: 1.360
C8:C9: 1.362
C9-Br10: 1.854
C9:N11: 1.367
N11:N12: 1.292
N12:N7: 1.358
C1-H13: 1.087
C1-H14: 1.088
C1-H15: 1.087
C3-H16: 1.086
C3-H17: 1.085
C8-H18: 1.073

angle: value (degrees)
C1-S2-C3: 98.4
S2-C3-O4: 112.2
C3-O4-C5: 114.6
O4-C5-O6: 128.2
O4-C5-N7: 110.5
O6-C5-N7: 121.3
C5-N7-C8: 125.3
C5-N7-N12: 123.6
C8-N7-N12: 111.1
N7-C8-C9: 103.2
C8-C9-Br10: 128.6
C8-C9-N11: 109.7
Br10-C9-N11: 121.8
C9-N11-N12: 108.8

CSCO[C@@]1(F)CC[C@H](C(C)(C)C)N1

bond: length (Å)
C1-S2: 1.801
S2-C3: 1.807
C3-O4: 1.415
O4-C5: 1.389
C5-F6: 1.403
C5-C7: 1.514
C7-C8: 1.524
C8-C9: 1.530
C9-C10: 1.536
C10-C11: 1.528
C10-C12: 1.527
C10-C13: 1.526
C9-N14: 1.469
N14-C5: 1.425
C1-H15: 1.087
C1-H16: 1.087
C1-H17: 1.088
C3-H18: 1.087
C3-H19: 1.088
C7-H20: 1.086
C7-H21: 1.090
C8-H22: 1.089
C8-H23: 1.087
C9-H24: 1.100
C11-H25: 1.092
C11-H26: 1.090
C11-H27: 1.090
C12-H28: 1.090
C12-H29: 1.091
C12-H30: 1.092
C13-H31: 1.091
C13-H32: 1.090
C13-H33: 1.089
N14-H34: 1.009

angle: value (degrees)
C1-S2-C3: 98.4
S2-C3-O4: 114.3
C3-O4-C5: 115.9
O4-C5-F6: 106.6
O4-C5-C7: 110.9
O4-C5-N14: 115.5
F6-C5-C7: 108.4
F6-C5-N14: 108.4
C7-C5-N14: 106.9
C5-C7-C8: 102.0
C7-C8-C9: 102.3
C8-C9-C10: 116.7
C8-C9-N14: 102.8
C10-C9-N14: 112.4

CSCO[C@@H]1COCCN[C@@H]1NN

bond: length (Å)
C1-S2: 1.802
S2-C3: 1.804
C3-O4: 1.406
O4-C5: 1.426
C5-C6: 1.519
C6-O7: 1.412
O7-C8: 1.415
C8-C9: 1.532
C9-N10: 1.455
N10-C11: 1.458
C11-N12: 1.456
N12-N13: 1.426
C11-C5: 1.529
C1-H14: 1.088
C1-H15: 1.087
C1-H16: 1.087
C3-H17: 1.092
C3-H18: 1.088
C5-H19: 1.094
C6-H20: 1.097
C6-H21: 1.089
C8-H22: 1.090
C8-H23: 1.095
C9-H24: 1.089
C9-H25: 1.094
N10-H26: 1.012
C11-H27: 1.094
N12-H28: 1.012
N13-H29: 1.018
N13-H30: 1.011

angle: value (degrees)
C1-S2-C3: 98.7
S2-C3-O4: 115.5
C3-O4-C5: 117.1
O4-C5-C6: 113.1
O4-C5-C11: 104.2
C6-C5-C11: 113.8
C5-C6-O7: 115.4
C6-O7-C8: 113.0
O7-C8-C9: 112.8
C8-C9-N10: 115.5
C9-N10-C11: 116.1
N10-C11-N12: 111.9
N10-C11-C5: 112.6
N12-C11-C5: 107.5

CSCOc1cn[nH]c1NO

bond: length (Å)
C1-S2: 1.801
S2-C3: 1.798
C3-O4: 1.413
O4-C5: 1.360
C5:C6: 1.407
C6:N7: 1.335
N7:N8: 1.335
N8:C9: 1.355
C9-N10: 1.399
N10-O11: 1.453
C9:C5: 1.379
C1-H12: 1.088
C1-H13: 1.087
C1-H14: 1.086
C3-H15: 1.091
C3-H16: 1.087
C6-H17: 1.075
N8-H18: 1.003
N10-H19: 1.013
O11-H20: 0.960

angle: value (degrees)
C1-S2-C3: 98.4
S2-C3-O4: 114.8
C3-O4-C5: 115.6
O4-C5-C6: 132.0
O4-C5-C9: 122.6
C6-C5-C9: 105.4
C5-C6-N7: 110.7
C6-N7-N8: 105.0
N7-N8-C9: 113.3
N8-C9-N10: 122.1
N8-C9-C5: 105.6
N10-C9-C5: 132.3
C9-N10-O11: 109.0